## Dissociation curves, calculated (isolated molecules, molecules kept rigid in the shapes that they have in contact, zero with the same shapes far apart, ±0.4 kJ/mol)

### C=CC(=C)CC and c1ccncc1 (pyridine), C···C

distance (Å): interaction energy (kJ/mol)
- 2.98: -6.4
- 3.18: -13.7
- 3.38: -15.4
- 3.58: -14.5
- 3.78: -12.6
- 4.08: -9.6
- 4.38: -7.0
- 4.88: -4.0
- 5.38: -2.3
- 6.38: -0.9
- 7.38: -0.4
- 9.38: -0.1

### C#CC[P@@H]C=C and c1ccsc1 (thiophene), P···S

- 3.68: -9.3
- 3.88: -16.3
- 4.08: -17.9
- 4.28: -17.0
- 4.48: -15.1
- 4.78: -11.8
- 5.08: -8.9
- 5.58: -5.4
- 6.08: -3.2
- 7.08: -1.3
- 8.08: -0.6
- 10.08: -0.2

### Br[C@@H]1C=CC1 and OC=O, Br···H

- 2.04: -10.4
- 2.24: -24.3
- 2.44: -27.4
- 2.64: -25.7
- 2.84: -22.4
- 3.14: -17.2
- 3.44: -12.9
- 3.94: -7.9
- 4.44: -5.1
- 5.44: -2.3
- 6.44: -1.2
- 8.44: -0.5

### CO[SiH2]OCF and C=O (formaldehyde), Si···O

- 3.12: -16.7
- 3.32: -21.3
- 3.52: -22.4
- 3.72: -21.7
- 3.92: -19.9
- 4.22: -16.6
- 4.52: -13.4
- 5.02: -9.2
- 5.52: -6.2
- 6.52: -3.2
- 7.52: -1.8
- 9.52: -0.7

### c1ccoc1 (furan) and Nc1ccccc1 (aniline), C···C

- 3.09: -8.5
- 3.29: -15.6
- 3.49: -17.2
- 3.69: -16.3
- 3.89: -14.3
- 4.19: -11.1
- 4.49: -8.3
- 4.99: -5.0
- 5.49: -3.1
- 6.49: -1.4
- 7.49: -0.7
- 9.49: -0.3

### C=CCC(N)=O and F (hydrogen fluoride), O···H

- 1.19: -8.8
- 1.39: -54.5
- 1.59: -63.7
- 1.79: -59.1
- 1.99: -50.1
- 2.29: -36.3
- 2.59: -25.3
- 3.09: -13.7
- 3.59: -7.7
- 4.59: -2.9
- 5.59: -1.4
- 7.59: -0.5